## Deprotonation enthalpies (calculated, isolated molecules, 298.15 K, from a machine-learned potential, ±2 kJ/mol)

### CCC(O)O

| ion formed | atom | deprotonation enthalpy (kJ/mol) |
| --- | --- | --- |
| CCC([O-])O | O | 1524 |

### CN(C)C(C)(O)O

| ion formed | atom | deprotonation enthalpy (kJ/mol) |
| --- | --- | --- |
| CN(C)C(C)([O-])O | O | 1505 |

### CN(C)C(O)(O)CC1CO1

| ion formed | atom | deprotonation enthalpy (kJ/mol) |
| --- | --- | --- |
| CN(C)C([O-])(O)CC1CO1 | O | 1484 |

### CN(C)C(O)(O)CO

| ion formed | atom | deprotonation enthalpy (kJ/mol) |
| --- | --- | --- |
| CN(C)C([O-])(O)CO | O | 1465 |
| CN(C)C(O)(O)C[O-] | O | 1497 |

### CN(C)C(O)(O)CP(C)C

| ion formed | atom | deprotonation enthalpy (kJ/mol) |
| --- | --- | --- |
| CN(C)C([O-])(O)CP(C)C | O | 1486 |

### COC(=O)C(C)(O)O

| ion formed | atom | deprotonation enthalpy (kJ/mol) |
| --- | --- | --- |
| COC(=O)C(C)([O-])O | O | 1490 |

### COC(=O)CC(C)(O)O

| ion formed | atom | deprotonation enthalpy (kJ/mol) |
| --- | --- | --- |
| COC(=O)[CH-]C(C)(O)O | C | 1501 |
| COC(=O)CC(C)([O-])O | O | 1509 |

### COC(=O)CC(O)(O)C(N)=O

| ion formed | atom | deprotonation enthalpy (kJ/mol) |
| --- | --- | --- |
| COC(=O)CC([O-])(O)C(N)=O | O | 1460 |
| COC(=O)CC(O)(O)C([NH-])=O | N | 1460 |
| COC(=O)[CH-]C(O)(O)C(N)=O | C | 1466 |